Proton affinities (calculated, gas phase, 298.15 K, ±1.8 kJ/mol)

C=CCOCCN

| ion formed | atom | proton affinity (kJ/mol) |
| --- | --- | --- |
| C=CCOCC[NH3+] | N | 938 |

C=CCOCCO

| ion formed | atom | proton affinity (kJ/mol) |
| --- | --- | --- |
| C=CC[OH+]CCO | O | 847 |

C=CCOCCl

| ion formed | atom | proton affinity (kJ/mol) |
| --- | --- | --- |
| C=CC[OH+]CCl | O | 775 |